Bond dissociation enthalpies of C=C(C)CC(=O)C=C(O)C#CC (calculated, isolated molecules, 298.15 K, some bonds left out, ±2 kJ/mol)

bond	radicals formed	bond dissociation enthalpy (kJ/mol)
C-C	C=[C]CC(=O)C=C(O)C#CC + [CH3]	420
C-C	C=[C]C + [CH2]C(=O)C=C(O)C#CC	387
C-C	[CH2]C(=C)C + CC#CC(O)=C[C]=O	316
C-C	C=C(C)C[C]=O + [CH]=C(O)C#CC	457
C-O	C=C(C)CC(=O)C=[C]C#CC + [OH]	458
C-C	[C]#CC(O)=CC(=O)CC(=C)C + [CH3]	528
C-H	[CH]=C(C)CC(=O)C=C(O)C#CC + [H]	469
C-H	[CH2]C(=C)CC(=O)C=C(O)C#CC + [H]	373
C-H	C=C(C)[CH]C(=O)C=C(O)C#CC + [H]	344
C-H	C=C(C)CC(=O)[C]=C(O)C#CC + [H]	490
O-H	C=C(C)CC(=O)C=C([O])C#CC + [H]	401
C-H	[CH2]C#CC(O)=CC(=O)CC(=C)C + [H]	371